Bond dissociation enthalpies (calculated, isolated molecules, 298.15 K, machine-learned potential, ±0.02 eV):

O=C1CCC(c2ccc([N+](=O)[O-])cc2)N1:

| bond | radicals formed | bond dissociation enthalpy (eV) |
| --- | --- | --- |
| C-N | O=C1CCC(c2cc[c]cc2)N1 + O=[N+][O-] | 3.186 |
| C-H | O=C1CC[C](c2ccc([N+](=O)[O-])cc2)N1 + [H] (hydrogen atom) | 3.414 |
| C-H | O=C1[CH]CC(c2ccc([N+](=O)[O-])cc2)N1 + [H] (hydrogen atom) | 4.148 |
| C-C | O=C1CC[CH]N1 + O=[N+]([O-])c1cc[c]cc1 | 4.227 |
| C-H | O=C1C[CH]C(c2ccc([N+](=O)[O-])cc2)N1 + [H] (hydrogen atom) | 4.275 |
| N-H | O=C1CCC(c2ccc([N+](=O)[O-])cc2)[N]1 + [H] (hydrogen atom) | 4.727 |
| C-H | O=C1CCC(c2[c]cc([N+](=O)[O-])cc2)N1 + [H] (hydrogen atom) | 4.925 |
| C-H | O=C1CCC(c2c[c]c([N+](=O)[O-])cc2)N1 + [H] (hydrogen atom) | 5.009 |

O=C1CCC(c2ccccc2)N1:

| bond | radicals formed | bond dissociation enthalpy (eV) |
| --- | --- | --- |
| C-H | O=C1CC[C](c2ccccc2)N1 + [H] (hydrogen atom) | 3.519 |
| C-H | O=C1[CH]CC(c2ccccc2)N1 + [H] (hydrogen atom) | 4.145 |
| C-C | O=C1CC[CH]N1 + [c]1ccccc1 (phenyl radical) | 4.216 |
| C-H | O=C1C[CH]C(c2ccccc2)N1 + [H] (hydrogen atom) | 4.274 |
| N-H | O=C1CCC(c2ccccc2)[N]1 + [H] (hydrogen atom) | 4.733 |
| C-H | O=C1CCC(c2c[c]ccc2)N1 + [H] (hydrogen atom) | 4.886 |
| C-H | O=C1CCC(c2[c]cccc2)N1 + [H] (hydrogen atom) | 4.892 |
| C-H | O=C1CCC(c2cc[c]cc2)N1 + [H] (hydrogen atom) | 4.901 |

O=C1CCC(c2ccncc2)N1:

| bond | radicals formed | bond dissociation enthalpy (eV) |
| --- | --- | --- |
| C-H | O=C1CC[C](c2ccncc2)N1 + [H] (hydrogen atom) | 3.477 |
| C-H | O=C1[CH]CC(c2ccncc2)N1 + [H] (hydrogen atom) | 4.146 |
| C-C | O=C1CC[CH]N1 + [c]1ccncc1 | 4.183 |
| C-H | O=C1C[CH]C(c2ccncc2)N1 + [H] (hydrogen atom) | 4.275 |
| C-H | O=C1CCC(c2c[c]ncc2)N1 + [H] (hydrogen atom) | 4.658 |
| N-H | O=C1CCC(c2ccncc2)[N]1 + [H] (hydrogen atom) | 4.728 |
| C-H | O=C1CCC(c2[c]cncc2)N1 + [H] (hydrogen atom) | 4.909 |

O=C1CCCN1:

| bond | radicals formed | bond dissociation enthalpy (eV) |
| --- | --- | --- |
| C-H | O=C1CC[CH]N1 + [H] (hydrogen atom) | 4.031 |
| C-H | O=C1[CH]CCN1 + [H] (hydrogen atom) | 4.140 |
| C-H | O=C1C[CH]CN1 + [H] (hydrogen atom) | 4.252 |
| N-H | O=C1CCC[N]1 + [H] (hydrogen atom) | 4.683 |

C#CC1CCN(Br)C(=O)C1:

| bond | radicals formed | bond dissociation enthalpy (eV) |
| --- | --- | --- |
| Br-N | C#CC1CC[N]C(=O)C1 + [Br] (bromine atom) | 2.341 |
| C-H | C#C[C]1CCN(Br)C(=O)C1 + [H] (hydrogen atom) | 3.796 |
| C-H | C#CC1C[CH]N(Br)C(=O)C1 + [H] (hydrogen atom) | 4.027 |
| C-H | C#CC1[CH]C(=O)N(Br)CC1 + [H] (hydrogen atom) | 4.155 |
| C-H | C#CC1[CH]CN(Br)C(=O)C1 + [H] (hydrogen atom) | 4.391 |
| C-C | [C]#C + O=C1C[CH]CCN1Br | 5.358 |
| C-H | [C]#CC1CCN(Br)C(=O)C1 + [H] (hydrogen atom) | 5.791 |

C#CC1CCN(C#C)C(=O)C1:

| bond | radicals formed | bond dissociation enthalpy (eV) |
| --- | --- | --- |
| C-H | C#C[C]1CCN(C#C)C(=O)C1 + [H] (hydrogen atom) | 3.781 |
| C-H | C#CC1C[CH]N(C#C)C(=O)C1 + [H] (hydrogen atom) | 4.048 |
| C-H | C#CC1[CH]C(=O)N(C#C)CC1 + [H] (hydrogen atom) | 4.102 |
| C-H | C#CC1[CH]CN(C#C)C(=O)C1 + [H] (hydrogen atom) | 4.374 |
| C-N | C#CC1CC[N]C(=O)C1 + [C]#C | 5.277 |
| C-C | [C]#C + C#CN1CC[CH]CC1=O | 5.329 |
| C-H | [C]#CN1CCC(C#C)CC1=O + [H] (hydrogen atom) | 5.360 |
| C-H | [C]#CC1CCN(C#C)C(=O)C1 + [H] (hydrogen atom) | 5.790 |

C#CC1CCN(C#N)C(=O)C1:

| bond | radicals formed | bond dissociation enthalpy (eV) |
| --- | --- | --- |
| C-H | C#C[C]1CCN(C#N)C(=O)C1 + [H] (hydrogen atom) | 3.805 |
| C-H | C#CC1C[CH]N(C#N)C(=O)C1 + [H] (hydrogen atom) | 4.108 |
| C-H | C#CC1[CH]C(=O)N(C#N)CC1 + [H] (hydrogen atom) | 4.111 |
| C-H | C#CC1[CH]CN(C#N)C(=O)C1 + [H] (hydrogen atom) | 4.397 |
| C-N | C#CC1CC[N]C(=O)C1 + [C]#N | 5.001 |
| C-C | [C]#C + N#CN1CC[CH]CC1=O | 5.332 |
| C-H | [C]#CC1CCN(C#N)C(=O)C1 + [H] (hydrogen atom) | 5.800 |

C#CC1CCN(C(C)(C)C)C(=O)C1:

| bond | radicals formed | bond dissociation enthalpy (eV) |
| --- | --- | --- |
| C-C | C#CC1CCN([C](C)C)C(=O)C1 + [CH3] (methyl radical) | 3.560 |
| C-N | C#CC1CC[N]C(=O)C1 + C[C](C)C (tert-butyl radical) | 3.745 |
| C-H | C#C[C]1CCN(C(C)(C)C)C(=O)C1 + [H] (hydrogen atom) | 3.746 |
| C-H | C#CC1C[CH]N(C(C)(C)C)C(=O)C1 + [H] (hydrogen atom) | 3.916 |
| C-H | C#CC1[CH]C(=O)N(C(C)(C)C)CC1 + [H] (hydrogen atom) | 4.108 |
| C-H | C#CC1[CH]CN(C(C)(C)C)C(=O)C1 + [H] (hydrogen atom) | 4.349 |
| C-H | C#CC1CCN(C([CH2])(C)C)C(=O)C1 + [H] (hydrogen atom) | 4.400 |
| C-C | [C]#C + CC(C)(C)N1CC[CH]CC1=O | 5.317 |
| C-H | [C]#CC1CCN(C(C)(C)C)C(=O)C1 + [H] (hydrogen atom) | 5.780 |